Conformers, calculated (gas phase, atoms numbered as in the SMILES, hydrogens last, ±0.4 kJ/mol)

COC(=O)[C@H]1CCC[C@@H]1OS(C)(=O)=O

conformer: shape, ΔE (kJ/mol)
1: C1-O2-C3-O4 1°; O2-C3-C5-C6 70°; C8-C9-O10-S11 94°; C9-O10-S11-C12 84°, 0.00
2: C1-O2-C3-O4 -2°; O2-C3-C5-C6 88°; C8-C9-O10-S11 165°; C9-O10-S11-C12 -80°, 1.77
3: C1-O2-C3-O4 0°; O2-C3-C5-C6 83°; C8-C9-O10-S11 161°; C9-O10-S11-C12 -169°, 6.12

COC(=O)[C@H]1CCC[C@H]1SC

1: C1-O2-C3-O4 -4°; O2-C3-C5-C6 146°; C8-C9-S10-C11 -176°, 0.00
2: C1-O2-C3-O4 5°; O2-C3-C5-C6 -46°; C8-C9-S10-C11 -174°, 2.35
3: C1-O2-C3-O4 -6°; O2-C3-C5-C6 162°; C8-C9-S10-C11 57°, 4.72
4: C1-O2-C3-O4 -5°; O2-C3-C5-C6 150°; C8-C9-S10-C11 -60°, 5.90
5: C1-O2-C3-O4 -2°; O2-C3-C5-C6 -175°; C8-C9-S10-C11 -135°, 8.47

COC(=O)[C@H]1CCC[C@@H]1SC

1: C1-O2-C3-O4 1°; O2-C3-C5-C6 101°; C8-C9-S10-C11 178°, 0.00
2: C1-O2-C3-O4 0°; O2-C3-C5-C6 76°; C8-C9-S10-C11 74°, 1.61
3: C1-O2-C3-O4 0°; O2-C3-C5-C6 102°; C8-C9-S10-C11 71°, 2.70
4: C1-O2-C3-O4 1°; O2-C3-C5-C6 91°; C8-C9-S10-C11 67°, 2.75
5: C1-O2-C3-O4 1°; O2-C3-C5-C6 -50°; C8-C9-S10-C11 175°, 3.10